Geometry and vibrations of O=[N+]([O-])c1ccccc1F, C6H4FNO2 (calculated, isolated molecules, Å, at the energy minimum)

Harmonic vibrations (cm^-1): 49, 135, 223, 247, 352, 395, 446, 525, 546, 580, 668, 698, 759, 791, 825, 878, 883, 975, 1006, 1053, 1116, 1162, 1180, 1274, 1297, 1336, 1390, 1490, 1529, 1592, 1647, 1662, 3202, 3215, 3222, 3230
Zero-point energy: 59.4 kcal/mol
Entropy at 298.15 K (vibrations below 60 cm^-1 counted as 60): 367.3 J/(mol K)
Rotational constants (GHz): 2.332, 1.263, 0.842

14
C6H4FNO2
H -1.9185 1.3403 -1.4871
H -2.0489 -0.8729 -0.3485
F 2.1594 -0.4522 1.1634
H 2.1069 1.7856 -0.0438
C 1.1143 -0.0214 0.4677
C -1.1521 -0.2741 -0.3129
C -0.0544 -0.7697 0.3784
C -1.0708 0.9598 -0.9382
C 0.1019 1.7042 -0.8500
O -1.2824 -2.4406 1.3524
H 0.1680 2.6695 -1.3298
C 1.1926 1.2200 -0.1411
O 0.8498 -2.7585 1.0937
N -0.1658 -2.0901 0.9959